**Conformers, calculated (isolated molecules, atoms numbered as in the SMILES, hydrogens last, machine-learned potential, ±0.4 kJ/mol)**

O=C(Nc1ccncc1)[C@@]1(/C=N\O)CCCN1C#Cn1ncnn1

conformer: shape, ΔE (kJ/mol)
1: O1-C2-N3-C4 1°; C2-N3-C4-C5 175°; O1-C2-C10-C11 -52°; C2-C10-C11-N12 -173°; C11-N12-O13-H31 176°; hydrogen bond N3-H···N17 2.11 Å, 0.0
2: O1-C2-N3-C4 -3°; C2-N3-C4-C5 14°; O1-C2-C10-C11 -128°; C2-C10-C11-N12 51°; C11-N12-O13-H31 -177°, 6.1
3: O1-C2-N3-C4 0°; C2-N3-C4-C5 -4°; O1-C2-C10-C11 133°; C2-C10-C11-N12 81°; C11-N12-O13-H31 177°; hydrogen bond N3-H···O13 1.93 Å, 7.1
4: O1-C2-N3-C4 0°; C2-N3-C4-C5 175°; O1-C2-C10-C11 133°; C2-C10-C11-N12 81°; C11-N12-O13-H31 178°; hydrogen bond N3-H···O13 1.93 Å, 7.1

O=C(Nc1ccncc1)[C@@H]1CCCC[C@@H]1S

1: O1-C2-N3-C4 -2°; C2-N3-C4-C5 5°; O1-C2-C10-C11 -177°; C14-C15-S16-H32 159°; C2 on C10 equatorial; S16 on C15 axial, 0.0
2: O1-C2-N3-C4 2°; C2-N3-C4-C5 179°; O1-C2-C10-C11 -21°; C14-C15-S16-H32 177°; C2 on C10 axial; S16 on C15 equatorial, 3.5
3: O1-C2-N3-C4 -1°; C2-N3-C4-C5 -176°; O1-C2-C10-C11 -107°; C14-C15-S16-H32 -50°; C2 on C10 equatorial; S16 on C15 axial, 5.5
4: O1-C2-N3-C4 5°; C2-N3-C4-C5 174°; O1-C2-C10-C11 44°; C14-C15-S16-H32 68°; C2 on C10 axial; S16 on C15 equatorial, 7.1
5: O1-C2-N3-C4 2°; C2-N3-C4-C5 -179°; O1-C2-C10-C11 8°; C14-C15-S16-H32 -69°; C2 on C10 equatorial; S16 on C15 axial, 8.4

O=C(Nc1ccncc1)[C@@H]1CCCNC1

1: O1-C2-N3-C4 0°; C2-N3-C4-C5 -179°; O1-C2-C10-C11 54°; C2 on C10 equatorial, 0.0
2: O1-C2-N3-C4 -177°; C2-N3-C4-C5 38°; O1-C2-C10-C11 72°; C2 on C10 equatorial, 15.0
3: O1-C2-N3-C4 176°; C2-N3-C4-C5 143°; O1-C2-C10-C11 49°; C2 on C10 equatorial, 15.6
4: O1-C2-N3-C4 177°; C2-N3-C4-C5 56°; O1-C2-C10-C11 28°; C2 on C10 equatorial, 18.0

O=C(Nc1ccncc1)N[C@@H]1CCCS[C@H]2CCCCN[C@@H]21

1: O1-C2-N3-C4 0°; C2-N3-C4-C5 -5°; O1-C2-N10-C11 10°; C2-N10-C11-C12 -142°; hydrogen bond N21-H···O1 2.29 Å, 0.0
2: O1-C2-N3-C4 4°; C2-N3-C4-C5 6°; O1-C2-N10-C11 -145°; C2-N10-C11-C12 35°; hydrogen bond N3-H···N21 1.86 Å, 0.8
3: O1-C2-N3-C4 -2°; C2-N3-C4-C5 175°; O1-C2-N10-C11 10°; C2-N10-C11-C12 -136°, 0.8
4: O1-C2-N3-C4 -2°; C2-N3-C4-C5 171°; O1-C2-N10-C11 13°; C2-N10-C11-C12 -154°, 2.9
5: O1-C2-N3-C4 -2°; C2-N3-C4-C5 179°; O1-C2-N10-C11 156°; C2-N10-C11-C12 -160°; hydrogen bond N3-H···N21 1.86 Å, 4.4

O=C(Nc1ccncc1)N[C@@H]1CN[C@@H]2CCC[C@H]2C1

1: O1-C2-N3-C4 1°; C2-N3-C4-C5 178°; O1-C2-N10-C11 10°; C2-N10-C11-C12 -166°; N10 on C11 axial; C15 on C14 equatorial; C17 on C18 equatorial, 0.0
2: O1-C2-N3-C4 1°; C2-N3-C4-C5 4°; O1-C2-N10-C11 -9°; C2-N10-C11-C12 -125°; N10 on C11 axial; C15 on C14 equatorial; C17 on C18 equatorial, 2.9
3: O1-C2-N3-C4 -5°; C2-N3-C4-C5 -179°; O1-C2-N10-C11 155°; C2-N10-C11-C12 64°; N10 on C11 axial; C15 on C14 equatorial; C17 on C18 equatorial; hydrogen bond N3-H···N13 1.84 Å, 9.1
4: O1-C2-N3-C4 -1°; C2-N3-C4-C5 9°; O1-C2-N10-C11 -5°; C2-N10-C11-C12 -73°; N10 on C11 axial; C15 on C14 equatorial; C17 on C18 equatorial, 15.5
5: O1-C2-N3-C4 -2°; C2-N3-C4-C5 170°; O1-C2-N10-C11 8°; C2-N10-C11-C12 -161°; N10 on C11 axial; C15 on C14 equatorial; C17 on C18 equatorial, 17.1

O=C(Nc1ccncc1)Nc1cccc(/C=N\O)c1

1: O1-C2-N3-C4 -6°; C2-N3-C4-C5 180°; O1-C2-N10-C11 -177°; C2-N10-C11-C12 133°; C14-C15-C16-N17 -153°, 0.0
2: O1-C2-N3-C4 -1°; C2-N3-C4-C5 176°; O1-C2-N10-C11 2°; C2-N10-C11-C12 -16°; C14-C15-C16-N17 -179°, 4.7
3: O1-C2-N3-C4 3°; C2-N3-C4-C5 -173°; O1-C2-N10-C11 -180°; C2-N10-C11-C12 54°; C14-C15-C16-N17 -179°, 4.7
4: O1-C2-N3-C4 -2°; C2-N3-C4-C5 -3°; O1-C2-N10-C11 -173°; C2-N10-C11-C12 118°; C14-C15-C16-N17 -9°, 5.8
5: O1-C2-N3-C4 3°; C2-N3-C4-C5 4°; O1-C2-N10-C11 -2°; C2-N10-C11-C12 -166°; C14-C15-C16-N17 2°, 7.4